## Geometry and vibrations, computed (gas phase, Å, at the energy minimum)

### OCC[C@@]12CC[C@@H](Sc3nnno3)[C@@H]1CCNCS2, C11H18N4O2S2

37
OCC[C@@]12CC[C@@H](Sc3nnno3)[C@@H]1CCNCS2
C 0.045 -0.555 -0.802
H 2.764 2.438 -0.961
H 3.044 1.789 0.653
S 0.685 0.068 -2.391
C 2.476 1.640 -0.265
O -2.645 1.709 4.515
H -1.457 1.656 0.696
C 0.315 0.431 0.398
S -0.891 0.760 2.815
C 2.484 0.017 -2.121
H 0.950 -0.104 1.110
H 0.443 2.211 -0.780
O 1.194 -3.019 -2.580
H 2.853 -0.980 -2.356
C -1.080 0.682 1.014
N 2.836 0.317 -0.754
H -1.849 -1.336 1.054
H 0.959 -2.212 -3.050
C -1.996 -0.414 0.490
H 1.650 -1.865 -0.237
H -1.813 0.303 -1.528
H 0.106 -2.242 0.501
C 0.357 -3.078 -1.438
H 0.596 -4.020 -0.947
H 0.860 2.430 0.909
N -3.958 2.307 4.499
C 0.582 -1.949 -0.441
H -3.045 -0.134 0.556
C -2.402 1.472 3.235
H 3.823 0.146 -0.624
C -1.492 -0.562 -0.941
N -3.376 1.836 2.445
H -1.862 -1.453 -1.442
N -4.315 2.353 3.309
C 0.978 1.759 0.055
H 2.877 0.730 -2.857
H -0.694 -3.132 -1.739

Harmonic vibrations (cm^-1): 23, 38, 57, 62, 93, 104, 125, 150, 186, 195, 226, 237, 263, 281, 294, 307, 313, 345, 350, 389, 429, 476, 499, 506, 520, 529, 566, 579, 639, 664, 669, 676, 727, 787, 811, 839, 842, 851, 882, 912, 955, 957, 968, 973, 977, 1002, 1022, 1024, 1040, 1064, 1082, 1107, 1110, 1119, 1125, 1160, 1183, 1198, 1204, 1236, 1245, 1259, 1268, 1279, 1296, 1301, 1310, 1322, 1341, 1344, 1349, 1362, 1376, 1396, 1404, 1409, 1439, 1444, 1475, 1478, 1482, 1492, 1494, 1498, 1512, 1514, 1517, 2973, 2977, 3014, 3019, 3030, 3036, 3040, 3060, 3073, 3075, 3093, 3095, 3097, 3099, 3120, 3133, 3548, 3748
Zero-point energy: 794 kJ/mol
Entropy at 298.15 K (vibrations below 60 cm^-1 counted as 60): 571.2 J/(mol K)
Rotational constants (GHz): 0.699, 0.164, 0.150

### OCC[C@@]12CC[C@H](Sc3nnno3)[C@@H]1CCNCS2, C11H18N4O2S2

37
OCC[C@@]12CC[C@H](Sc3nnno3)[C@@H]1CCNCS2
C 0.848 1.200 1.361
H 3.222 0.011 2.045
C 2.152 -1.640 1.595
H -1.779 -3.831 0.760
H -1.730 0.855 -2.498
H -1.060 -3.409 -0.785
H 1.722 1.377 0.730
O 0.216 -4.036 0.718
H -0.725 -1.816 1.797
H 0.251 -0.553 -2.182
C -0.280 0.570 0.553
C -0.934 -3.324 0.298
H 0.495 2.186 1.677
H 1.380 -2.251 2.060
H -1.416 2.268 -0.256
O 0.377 4.123 -3.279
N -0.655 4.932 -3.876
C 1.311 0.424 2.603
H 3.053 -2.246 1.518
H -2.474 0.215 -1.037
C -0.958 -1.863 0.731
N -1.578 3.570 -2.438
N -1.730 4.576 -3.365
H -1.140 0.492 1.227
S 1.666 -1.376 -0.162
C -0.791 1.450 -0.607
N 2.422 -0.492 2.405
C -0.085 -0.866 -0.051
C -0.290 3.349 -2.435
H 0.481 -0.140 3.036
H -1.990 -1.507 0.632
H -1.074 -1.657 -1.851
C -0.588 -0.746 -1.510
S 0.614 2.231 -1.488
H 0.957 -3.677 0.217
H 1.627 1.140 3.362
C -1.519 0.461 -1.507

Harmonic vibrations (cm^-1): 27, 35, 58, 81, 102, 122, 130, 152, 179, 200, 227, 240, 247, 270, 299, 305, 329, 349, 390, 393, 419, 474, 488, 520, 528, 533, 564, 613, 641, 646, 658, 669, 727, 747, 768, 803, 836, 856, 878, 880, 939, 959, 972, 979, 993, 1008, 1024, 1032, 1046, 1058, 1064, 1074, 1108, 1128, 1129, 1161, 1181, 1198, 1218, 1223, 1235, 1270, 1272, 1286, 1295, 1300, 1315, 1317, 1337, 1352, 1356, 1371, 1377, 1391, 1405, 1410, 1438, 1440, 1464, 1471, 1474, 1482, 1492, 1496, 1502, 1510, 1522, 3003, 3013, 3024, 3025, 3035, 3041, 3055, 3071, 3075, 3078, 3089, 3097, 3111, 3123, 3130, 3135, 3532, 3758
Zero-point energy: 795 kJ/mol
Entropy at 298.15 K (vibrations below 60 cm^-1 counted as 60): 566.2 J/(mol K)
Rotational constants (GHz): 0.685, 0.175, 0.157

### OCC[C@@]12CC[C@H](Sc3nnno3)[C@H]1CCNCS2, C11H18N4O2S2

37
OCC[C@@]12CC[C@H](Sc3nnno3)[C@H]1CCNCS2
N 3.149 1.266 -0.817
N 4.042 2.262 -1.146
H -0.583 -2.073 1.099
H -3.113 1.090 0.425
H -2.892 -0.345 -1.180
H 0.652 0.815 -0.970
H -2.019 -2.067 2.949
N -2.203 1.567 -1.359
H 0.943 -2.179 -0.767
O -2.684 -0.176 2.885
C -2.155 0.181 -1.787
C -0.811 -0.569 -1.732
H 3.028 -0.824 0.781
H -2.010 -1.188 0.601
C 1.975 -1.094 0.802
C 3.308 0.385 -1.767
H 1.894 -2.064 1.292
C -2.361 1.782 0.048
H -2.319 0.704 2.729
H -1.037 -1.633 -1.609
S 2.528 -1.133 -2.002
H -2.521 0.129 -2.814
C 1.147 -0.024 1.520
H 1.042 -0.215 2.586
H -1.461 2.131 -1.750
C -1.129 -1.133 1.243
C -0.212 0.010 0.791
H -0.796 -0.877 3.371
C 0.221 -0.147 -0.687
O 4.220 0.738 -2.662
H 1.633 0.943 1.393
H -2.709 2.797 0.237
C 1.363 -1.182 -0.610
S -0.870 1.681 1.109
H -0.316 -0.483 -2.703
C -1.621 -1.089 2.685
N 4.680 2.017 -2.184

Harmonic vibrations (cm^-1): 35, 39, 63, 65, 96, 112, 130, 143, 162, 192, 195, 227, 249, 252, 276, 307, 316, 349, 389, 403, 428, 454, 491, 502, 527, 537, 571, 618, 644, 651, 668, 690, 707, 714, 726, 813, 821, 848, 883, 900, 945, 964, 976, 979, 1001, 1012, 1021, 1025, 1060, 1062, 1091, 1095, 1106, 1111, 1138, 1168, 1193, 1197, 1221, 1235, 1251, 1257, 1281, 1289, 1303, 1309, 1323, 1333, 1338, 1346, 1355, 1374, 1385, 1390, 1405, 1414, 1442, 1444, 1469, 1476, 1477, 1490, 1495, 1506, 1509, 1512, 1516, 3010, 3016, 3022, 3038, 3043, 3051, 3054, 3068, 3070, 3071, 3086, 3091, 3097, 3113, 3122, 3132, 3554, 3733
Zero-point energy: 795 kJ/mol
Entropy at 298.15 K (vibrations below 60 cm^-1 counted as 60): 572.6 J/(mol K)
Rotational constants (GHz): 0.560, 0.202, 0.196

### OCC[C@@]12CCC[C@@]1(OC(F)(F)F)OCN[C@@H]1CCO[C@@H]12, C13H20F3NO4

41
OCC[C@@]12CCC[C@@]1(OC(F)(F)F)OCN[C@@H]1CCO[C@@H]12
H 1.368 2.521 -1.725
H 0.619 1.020 4.879
O 0.980 0.643 4.076
H -1.685 1.558 -0.437
H 1.162 -0.535 1.937
O -2.086 -0.751 -0.333
H -2.026 -3.299 0.728
C -0.098 0.453 0.475
H 2.115 2.229 -0.180
H 2.679 -1.881 -1.366
H 1.681 1.085 1.577
O 1.995 -0.084 -0.801
H -1.529 1.922 1.271
C -0.952 -0.818 0.531
H -0.066 2.035 2.950
C 0.795 0.472 1.735
H 0.380 3.349 0.881
C -0.965 1.717 0.362
F 1.519 0.823 -3.444
H -0.458 3.585 -0.642
F -0.269 2.007 -3.313
H -3.345 -2.226 -0.991
C 0.016 2.837 -0.010
H -0.859 0.466 3.133
H -1.924 -1.946 -2.010
C 0.108 0.957 2.998
F -0.379 -0.025 -4.003
C 0.225 0.774 -3.125
O -0.022 0.300 -1.904
H 0.227 -2.542 1.135
C 1.952 -1.528 -0.639
C -0.259 -2.163 0.236
H -1.332 -0.882 1.559
H 2.311 -1.748 0.367
C -1.469 -3.005 -0.161
C 1.182 2.135 -0.729
H 0.315 -1.998 -1.736
C 0.830 0.642 -0.754
C -2.279 -2.008 -0.976
N 0.721 -2.196 -0.834
H -1.181 -3.894 -0.716

Harmonic vibrations (cm^-1): 39, 49, 60, 63, 92, 101, 122, 140, 166, 179, 204, 214, 247, 263, 274, 297, 305, 319, 328, 339, 374, 389, 401, 450, 467, 531, 552, 572, 624, 627, 648, 671, 677, 693, 731, 757, 788, 791, 798, 828, 866, 876, 890, 926, 933, 958, 963, 982, 1008, 1013, 1038, 1049, 1052, 1058, 1069, 1076, 1107, 1131, 1132, 1164, 1188, 1192, 1195, 1200, 1226, 1233, 1236, 1241, 1250, 1257, 1262, 1273, 1287, 1297, 1312, 1314, 1325, 1329, 1334, 1350, 1362, 1365, 1375, 1386, 1392, 1416, 1442, 1462, 1490, 1496, 1500, 1515, 1520, 1530, 1532, 1536, 1551, 2973, 3008, 3011, 3050, 3056, 3059, 3062, 3067, 3076, 3082, 3101, 3105, 3110, 3118, 3122, 3136, 3137, 3169, 3581, 3858
Zero-point energy: 894 kJ/mol
Entropy at 298.15 K (vibrations below 60 cm^-1 counted as 60): 587.4 J/(mol K)
Rotational constants (GHz): 0.429, 0.294, 0.236

### OCC[C@@]12CCC[C@@]1(OC(F)(F)F)OCN[C@@H]1CCO[C@H]12, C13H20F3NO4

41
OCC[C@@]12CCC[C@@]1(OC(F)(F)F)OCN[C@@H]1CCO[C@H]12
H -0.693 -1.665 1.653
C -0.172 0.216 -2.068
H 1.522 -2.033 -1.515
C 0.324 -1.289 1.557
H -1.934 1.771 -0.614
H 3.770 -0.721 -0.469
F -3.678 1.002 1.884
H 1.771 -0.631 3.060
O -0.182 2.156 0.424
H -0.094 1.550 3.206
C 0.390 -0.275 0.408
C -1.044 -0.540 -3.069
H 1.902 0.842 -0.686
O -1.640 0.581 1.325
H 1.406 1.571 2.321
H 0.972 -2.146 1.394
F -2.260 0.667 3.461
C 0.724 -0.468 2.809
C -0.962 2.220 -0.802
C 2.756 -1.105 -0.358
N -0.380 1.655 -1.969
C -0.869 -1.994 -2.606
C -0.457 -0.606 -0.814
H -1.509 -0.488 -0.541
C 1.863 0.057 0.069
H 0.135 -0.768 3.673
H 2.788 -1.862 0.432
H -2.078 -0.211 -2.972
C 0.481 1.017 2.457
C -2.409 1.187 2.234
H -1.813 -2.534 -2.554
H 2.340 0.475 0.955
H 0.448 2.162 -2.239
H 0.869 0.034 -2.333
O 2.425 -1.693 -1.598
F -2.198 2.499 2.340
O -0.286 -1.945 -1.279
C -0.237 0.964 1.117
H -1.083 3.287 -0.959
H -0.729 -0.391 -4.099
H -0.177 -2.551 -3.235

Harmonic vibrations (cm^-1): 53, 61, 71, 81, 108, 126, 137, 148, 168, 200, 222, 238, 257, 283, 286, 310, 338, 358, 373, 410, 425, 441, 450, 479, 512, 514, 563, 617, 623, 628, 650, 664, 692, 700, 708, 719, 758, 795, 806, 826, 841, 902, 906, 916, 929, 947, 961, 967, 987, 1013, 1029, 1037, 1049, 1058, 1089, 1099, 1112, 1121, 1145, 1157, 1188, 1191, 1195, 1212, 1216, 1231, 1242, 1249, 1258, 1263, 1268, 1275, 1299, 1302, 1307, 1320, 1330, 1345, 1352, 1362, 1380, 1383, 1397, 1413, 1418, 1450, 1454, 1484, 1493, 1500, 1506, 1508, 1509, 1528, 1531, 1535, 1537, 3011, 3040, 3058, 3066, 3067, 3072, 3084, 3086, 3089, 3097, 3106, 3106, 3115, 3119, 3132, 3138, 3158, 3164, 3588, 3650
Zero-point energy: 900 kJ/mol
Entropy at 298.15 K (vibrations below 60 cm^-1 counted as 60): 569.0 J/(mol K)
Rotational constants (GHz): 0.507, 0.261, 0.226

### OCC[C@@]12CCC[C@@]1(OC(F)(F)F)OCN[C@H]1CCO[C@H]12, C13H20F3NO4

41
OCC[C@@]12CCC[C@@]1(OC(F)(F)F)OCN[C@H]1CCO[C@H]12
H 3.095 0.105 -0.306
H -3.727 -0.592 -0.953
C 2.564 -0.831 -0.152
H 2.781 -1.080 -2.301
C 0.706 1.084 -1.514
C 0.540 2.477 -0.928
H 3.169 -1.427 0.522
C 1.250 -2.460 1.894
H 0.198 -2.277 -1.337
H 0.084 -0.005 2.894
C 0.708 -1.372 -1.663
C 0.295 -0.197 -0.749
F 1.944 -3.375 1.204
H -3.089 1.881 0.710
C -3.105 0.797 0.606
H -1.354 2.199 -1.218
H -3.887 0.405 1.251
H 0.673 1.673 2.858
H -3.886 1.113 -1.432
H 0.422 -1.184 -2.697
N -0.931 1.262 1.645
H 1.035 3.176 -1.606
O 1.395 0.541 1.390
C 0.276 0.860 2.259
F 2.111 -1.852 2.710
H 1.031 2.556 0.042
H 1.759 0.983 -1.781
C -1.711 0.248 0.968
H -1.489 -1.340 -0.441
C -1.198 -0.284 -0.399
H 2.506 -2.586 -1.450
C -3.294 0.409 -0.855
O -1.972 0.400 -1.394
H -1.785 -0.601 1.648
H -0.853 2.102 1.087
O 0.573 -1.625 1.100
C 2.231 -1.534 -1.479
F 0.370 -3.118 2.642
C 1.220 -0.465 0.468
H 0.160 1.059 -2.460
O -0.819 2.876 -0.783

Harmonic vibrations (cm^-1): 59, 61, 75, 93, 132, 146, 153, 170, 191, 222, 232, 233, 253, 273, 282, 310, 335, 355, 375, 390, 415, 425, 468, 478, 519, 538, 556, 586, 624, 630, 656, 663, 692, 706, 734, 762, 790, 791, 818, 834, 860, 884, 908, 925, 936, 950, 962, 982, 992, 1023, 1026, 1039, 1057, 1060, 1082, 1099, 1112, 1116, 1143, 1154, 1190, 1194, 1198, 1217, 1228, 1237, 1244, 1249, 1262, 1267, 1276, 1296, 1298, 1308, 1313, 1322, 1332, 1338, 1352, 1357, 1367, 1380, 1390, 1399, 1403, 1422, 1433, 1470, 1484, 1498, 1498, 1504, 1510, 1526, 1527, 1536, 1565, 2995, 3016, 3028, 3046, 3066, 3073, 3074, 3076, 3078, 3084, 3095, 3098, 3109, 3124, 3125, 3136, 3144, 3158, 3522, 3689
Zero-point energy: 900 kJ/mol
Entropy at 298.15 K (vibrations below 60 cm^-1 counted as 60): 560.5 J/(mol K)
Rotational constants (GHz): 0.516, 0.270, 0.245